Deprotonation enthalpies of CC(CN)[N+](=O)[O-] (computed, gas phase, 298.15 K, from a machine-learned potential, ±0.019 eV):

| ion formed | atom | deprotonation enthalpy (eV) |
| --- | --- | --- |
| C[C-](CN)[N+](=O)[O-] | C | 15.298 |
| CC(C[NH-])[N+](=O)[O-] | N | 16.411 |